Conformers, calculated (isolated molecules, atoms numbered as in the SMILES, hydrogens last, from a machine-learned potential, ±0.004 eV)

CC(C)[C@@H]1CC[C@@H](CC[C@H]2CC[C@H](F)C[C@H]2OC(F)(F)F)CS1

| conformer | shape | ΔE (eV) |
| --- | --- | --- |
| 1 | C1-C2-C4-C5 -166°; C6-C7-C8-C9 68°; C7-C8-C9-C10 176°; C8-C9-C10-C11 64°; C15-C16-O17-C18 -103° | 0.000 |
| 2 | C1-C2-C4-C5 -52°; C6-C7-C8-C9 -59°; C7-C8-C9-C10 -68°; C8-C9-C10-C11 94°; C15-C16-O17-C18 -99° | 0.030 |
| 3 | C1-C2-C4-C5 -56°; C6-C7-C8-C9 61°; C7-C8-C9-C10 -177°; C8-C9-C10-C11 169°; C15-C16-O17-C18 -103° | 0.036 |
| 4 | C1-C2-C4-C5 -179°; C6-C7-C8-C9 -59°; C7-C8-C9-C10 -55°; C8-C9-C10-C11 178°; C15-C16-O17-C18 -83° | 0.045 |
| 5 | C1-C2-C4-C5 63°; C6-C7-C8-C9 178°; C7-C8-C9-C10 54°; C8-C9-C10-C11 68°; C15-C16-O17-C18 -104° | 0.046 |

CC(C)[C@@H]1CC[C@@H](CCC[C@@]2(NO)CC[C@H](Cl)O2)[C@H]1Br

| conformer | shape | ΔE (eV) |
| --- | --- | --- |
| 1 | C1-C2-C4-C5 -176°; C6-C7-C8-C9 -178°; C7-C8-C9-C10 179°; C8-C9-C10-C11 64°; C9-C10-C11-N12 47° | 0.000 |
| 2 | C1-C2-C4-C5 -54°; C6-C7-C8-C9 -67°; C7-C8-C9-C10 180°; C8-C9-C10-C11 89°; C9-C10-C11-N12 -58° | 0.004 |
| 3 | C1-C2-C4-C5 -60°; C6-C7-C8-C9 -98°; C7-C8-C9-C10 62°; C8-C9-C10-C11 178°; C9-C10-C11-N12 -52° | 0.041 |
| 4 | C1-C2-C4-C5 67°; C6-C7-C8-C9 177°; C7-C8-C9-C10 57°; C8-C9-C10-C11 60°; C9-C10-C11-N12 48° | 0.057 |
| 5 | C1-C2-C4-C5 -54°; C6-C7-C8-C9 -176°; C7-C8-C9-C10 -172°; C8-C9-C10-C11 -60°; C9-C10-C11-N12 -44° | 0.077 |

CC(C)[C@@H]1CC[C@@H](CCC[C@]2(NO)CC[C@@H](Cl)O2)[C@H]1Br

| conformer | shape | ΔE (eV) |
| --- | --- | --- |
| 1 | C1-C2-C4-C5 67°; C6-C7-C8-C9 -63°; C7-C8-C9-C10 -59°; C8-C9-C10-C11 -60°; C9-C10-C11-N12 74°; hydrogen bond O13-H···O18 2.19 Å | 0.000 |
| 2 | C1-C2-C4-C5 67°; C6-C7-C8-C9 174°; C7-C8-C9-C10 58°; C8-C9-C10-C11 -179°; C9-C10-C11-N12 179° | 0.084 |
| 3 | C1-C2-C4-C5 67°; C6-C7-C8-C9 -69°; C7-C8-C9-C10 83°; C8-C9-C10-C11 175°; C9-C10-C11-N12 179° | 0.089 |
| 4 | C1-C2-C4-C5 -168°; C6-C7-C8-C9 -178°; C7-C8-C9-C10 -178°; C8-C9-C10-C11 96°; C9-C10-C11-N12 -56° | 0.106 |
| 5 | C1-C2-C4-C5 -54°; C6-C7-C8-C9 -175°; C7-C8-C9-C10 175°; C8-C9-C10-C11 65°; C9-C10-C11-N12 175° | 0.118 |

CC(C)[C@@H]1CC[C@@H](CCC[C@]2(NO)CC[C@H](Cl)O2)[C@H]1Br

| conformer | shape | ΔE (eV) |
| --- | --- | --- |
| 1 | C1-C2-C4-C5 -168°; C6-C7-C8-C9 -62°; C7-C8-C9-C10 -62°; C8-C9-C10-C11 176°; C9-C10-C11-N12 66° | 0.000 |
| 2 | C1-C2-C4-C5 -168°; C6-C7-C8-C9 176°; C7-C8-C9-C10 60°; C8-C9-C10-C11 175°; C9-C10-C11-N12 64° | 0.021 |
| 3 | C1-C2-C4-C5 -62°; C6-C7-C8-C9 179°; C7-C8-C9-C10 -175°; C8-C9-C10-C11 -64°; C9-C10-C11-N12 -49° | 0.033 |
| 4 | C1-C2-C4-C5 -75°; C6-C7-C8-C9 -64°; C7-C8-C9-C10 -177°; C8-C9-C10-C11 -70°; C9-C10-C11-N12 75° | 0.052 |
| 5 | C1-C2-C4-C5 -175°; C6-C7-C8-C9 -88°; C7-C8-C9-C10 62°; C8-C9-C10-C11 168°; C9-C10-C11-N12 64° | 0.057 |

CC(C)[C@@H]1CC[C@@H](CCO)NC1

| conformer | shape | ΔE (eV) |
| --- | --- | --- |
| 1 | C1-C2-C4-C5 -58°; C6-C7-C8-C9 -61°; C7-C8-C9-O10 -56°; C8-C9-O10-H30 -59°; C2 on C4 equatorial; C8 on C7 equatorial | 0.000 |
| 2 | C1-C2-C4-C5 -168°; C6-C7-C8-C9 -166°; C7-C8-C9-O10 66°; C8-C9-O10-H30 66°; C2 on C4 equatorial; C8 on C7 equatorial | 0.009 |
| 3 | C1-C2-C4-C5 -168°; C6-C7-C8-C9 47°; C7-C8-C9-O10 58°; C8-C9-O10-H30 178°; C2 on C4 equatorial; C8 on C7 equatorial; hydrogen bond N11-H···O10 2.21 Å | 0.028 |
| 4 | C1-C2-C4-C5 -169°; C6-C7-C8-C9 -59°; C7-C8-C9-O10 -61°; C8-C9-O10-H30 65°; C2 on C4 equatorial; C8 on C7 equatorial | 0.047 |
| 5 | C1-C2-C4-C5 58°; C6-C7-C8-C9 -65°; C7-C8-C9-O10 77°; C8-C9-O10-H30 176°; C2 on C4 equatorial; C8 on C7 equatorial | 0.057 |

CC(C)[C@@H]1CC[C@@H](CN)CN[C@@H]2C[C@@H](Oc3nnc[nH]3)C[C@@H]21

| conformer | shape | ΔE (eV) |
| --- | --- | --- |
| 1 | C1-C2-C4-C5 173°; C6-C7-C8-N9 -167°; C7-C8-N9-H38 -173°; C13-C14-O15-C16 -75°; C14-O15-C16-N17 -1° | 0.000 |
| 2 | C1-C2-C4-C5 -66°; C6-C7-C8-N9 68°; C7-C8-N9-H38 170°; C13-C14-O15-C16 -168°; C14-O15-C16-N17 2° | 0.036 |
| 3 | C1-C2-C4-C5 -64°; C6-C7-C8-N9 -58°; C7-C8-N9-H38 -57°; C13-C14-O15-C16 -171°; C14-O15-C16-N17 1° | 0.047 |
| 4 | C1-C2-C4-C5 173°; C6-C7-C8-N9 -57°; C7-C8-N9-H38 -66°; C13-C14-O15-C16 -170°; C14-O15-C16-N17 1° | 0.060 |